Computed conformers of CN/C(=N\C1(Cl)CCCCC1)c1cc(F)nc(C(C)=O)n1 (gas phase, atoms numbered as in the SMILES, hydrogens last, ±0.4 kJ/mol)

conformer,shape,energy above the lowest (kJ/mol)
1,C1-N2-C3-N4 -175°; C3-N4-C5-Cl6 -54°; N2-C3-C12-C13 -149°; N16-C17-C18-C19 -9°; N4 on C5 equatorial; Cl6 on C5 axial,0.0
2,C1-N2-C3-N4 -160°; C3-N4-C5-Cl6 53°; N2-C3-C12-C13 -147°; N16-C17-C18-C19 -176°; N4 on C5 equatorial; Cl6 on C5 axial,1.7
3,C1-N2-C3-N4 -19°; C3-N4-C5-Cl6 -55°; N2-C3-C12-C13 175°; N16-C17-C18-C19 -1°; N4 on C5 axial; Cl6 on C5 equatorial; hydrogen bond N2-H···N21 1.99 Å,2.9
4,C1-N2-C3-N4 177°; C3-N4-C5-Cl6 53°; N2-C3-C12-C13 141°; N16-C17-C18-C19 173°; N4 on C5 equatorial; Cl6 on C5 axial,4.0
5,C1-N2-C3-N4 -175°; C3-N4-C5-Cl6 -54°; N2-C3-C12-C13 -147°; N16-C17-C18-C19 180°; N4 on C5 equatorial; Cl6 on C5 axial,4.1